A distorted molecule, calculated positions (Å) and forces (eV/Å, ±0.009). Atoms in the order of the SMILES, hydrogens last

## CO[C@@H]1NC(=O)[C@H]1CC(C)=O

Energy above the relaxed shape: 2.086 eV

22
positions, forces
C 2.096 -1.902 -0.635 -5.696 -2.185 -2.545
O 1.055 -1.484 -1.783 0.216 -0.147 2.009
C -0.166 -0.972 -1.216 0.806 -2.055 0.925
N -1.127 -0.642 -2.263 0.642 -6.265 -0.084
C -1.154 0.635 -2.063 3.953 -2.702 4.522
O -1.639 1.465 -2.640 -3.964 7.054 -4.054
C -0.186 0.468 -0.804 2.131 2.175 -3.077
C -0.766 0.908 0.429 0.655 2.800 1.991
C 0.110 0.876 1.655 4.598 -2.423 -1.879
C -0.464 1.275 2.922 1.026 -0.692 3.232
O 1.340 0.487 1.547 -4.265 1.436 0.486
H 2.845 -2.262 -1.250 1.660 -0.685 -0.514
H 1.513 -2.676 -0.038 1.197 0.799 -0.656
H 2.208 -1.047 -0.127 1.089 2.866 2.039
H -0.499 -1.651 -0.347 0.114 0.521 -1.458
H -1.475 -1.317 -2.954 0.062 1.005 0.208
H 0.802 0.991 -1.060 -1.265 -0.815 0.556
H -1.038 2.001 0.402 0.221 -0.663 -0.447
H -1.696 0.481 0.604 -1.801 -1.182 0.631
H -1.317 0.612 3.212 0.592 0.634 -0.312
H 0.359 1.197 3.745 -1.529 0.033 -1.453
H -0.780 2.300 2.911 -0.444 0.491 -0.120